Electron affinities of radicals, computed (isolated molecules, 298.15 K, ±2 kJ/mol)

radical: anion; electron affinity (kJ/mol)
O=C([CH]c1ccc(F)cc1)B(O)O: O=C([CH-]c1ccc(F)cc1)B(O)O; 244
[O]B(O)C(=O)Cc1ccc(F)cc1: O=C(Cc1ccc(F)cc1)B([O-])O; 330